Computed geometry (gas phase, Å, at the energy minimum)

**C#C[C@H]1C[C@@](S)(OCC)C[C@@]1(C)F, C10H15FOS**

28
C#C[C@H]1C[C@@](S)(OCC)C[C@@]1(C)F
C -1.293 1.933 -3.711
C -0.924 1.164 -2.860
C -0.474 0.236 -1.833
C 0.717 0.712 -1.004
C 0.760 -0.284 0.155
S 1.601 -1.840 -0.358
O 1.398 0.348 1.227
C 1.488 -0.390 2.440
C 2.114 0.517 3.470
C -0.724 -0.656 0.408
C -1.529 -0.070 -0.758
C -2.690 -0.903 -1.231
F -2.042 1.158 -0.321
H -1.619 2.616 -4.456
H -0.213 -0.716 -2.303
H 1.647 0.750 -1.565
H 0.507 1.699 -0.593
H 2.756 -1.260 -0.708
H 2.090 -1.286 2.280
H 0.491 -0.708 2.760
H 3.105 0.830 3.147
H 1.504 1.405 3.620
H 2.208 -0.007 4.420
H -1.069 -0.190 1.328
H -0.875 -1.732 0.492
H -3.395 -1.061 -0.416
H -2.337 -1.871 -1.584
H -3.201 -0.393 -2.046

Rotational constants (GHz): 1.123, 0.433, 0.411

**[N-]=[N+]=C[C@H]1CCC[C@H](F)C1, C7H11FN2**

21
[N-]=[N+]=C[C@H]1CCC[C@H](F)C1
N -1.243 -1.470 -3.350
N -1.538 -1.322 -2.256
C -1.855 -1.108 -1.019
C -0.970 -0.267 -0.139
C -0.048 -1.119 0.740
C 0.797 -0.244 1.659
C 1.613 0.762 0.854
C 0.730 1.587 -0.058
F -0.101 2.385 0.739
C -0.149 0.734 -0.950
H -2.703 -1.666 -0.656
H -1.629 0.304 0.519
H 0.600 -1.716 0.090
H -0.645 -1.821 1.323
H 1.461 -0.860 2.265
H 0.143 0.296 2.347
H 2.340 0.237 0.228
H 2.170 1.431 1.509
H 1.326 2.276 -0.658
H -0.803 1.379 -1.537
H 0.503 0.203 -1.650

Rotational constants (GHz): 2.433, 0.844, 0.746